Computed conformers (gas phase, atoms numbered as in the SMILES, hydrogens last, machine-learned potential, ±0.1 kcal/mol)

**CO/C=C/C=C\c1ccc(OC)cc1**

conformer  shape                                                                        relative energy (kcal/mol)
1          C1-O2-C3-C4 -1°; C3-C4-C5-C6 -177°; C5-C6-C7-C8 40°; C9-C10-O11-C12 179°     0.00
2          C1-O2-C3-C4 0°; C3-C4-C5-C6 176°; C5-C6-C7-C8 142°; C9-C10-O11-C12 -179°     0.04
3          C1-O2-C3-C4 -168°; C3-C4-C5-C6 176°; C5-C6-C7-C8 143°; C9-C10-O11-C12 -179°  2.20
4          C1-O2-C3-C4 -176°; C3-C4-C5-C6 -177°; C5-C6-C7-C8 38°; C9-C10-O11-C12 -180°  2.24

**CO/C=C\C=C\c1ccc(OC)cc1**

conformer  shape                                                                        relative energy (kcal/mol)
1          C1-O2-C3-C4 -179°; C3-C4-C5-C6 -179°; C5-C6-C7-C8 -178°; C9-C10-O11-C12 -1°  0.00
2          C1-O2-C3-C4 -174°; C3-C4-C5-C6 179°; C5-C6-C7-C8 -4°; C9-C10-O11-C12 0°      0.19
3          C1-O2-C3-C4 176°; C3-C4-C5-C6 2°; C5-C6-C7-C8 -175°; C9-C10-O11-C12 1°       2.16
4          C1-O2-C3-C4 2°; C3-C4-C5-C6 180°; C5-C6-C7-C8 2°; C9-C10-O11-C12 179°        2.82
5          C1-O2-C3-C4 1°; C3-C4-C5-C6 180°; C5-C6-C7-C8 7°; C9-C10-O11-C12 0°          3.06